Conformers, computed (isolated molecules, atoms numbered as in the SMILES, hydrogens last, ±0.004 eV):

O=C(Nc1ccco1)[C@@]12CCCC[C@@H]1CCC2:

conformer: shape | energy above the lowest (eV)
- 1: O1-C2-N3-C4 0°; C2-N3-C4-C5 0°; O1-C2-C9-C10 -126°; C2 on C9 axial; C17 on C9 equatorial; C15 on C14 axial | 0.000
- 2: O1-C2-N3-C4 0°; C2-N3-C4-C5 -1°; O1-C2-C9-C10 37°; C2 on C9 axial; C17 on C9 equatorial; C15 on C14 axial | 0.017
- 3: O1-C2-N3-C4 -1°; C2-N3-C4-C5 2°; O1-C2-C9-C10 -115° | 0.161
- 4: O1-C2-N3-C4 1°; C2-N3-C4-C5 1°; O1-C2-C9-C10 115° | 0.172

O=C(Nc1ccco1)[C@@]12CCCC[C@H]1CCC2:

- 1: O1-C2-N3-C4 0°; C2-N3-C4-C5 0°; O1-C2-C9-C10 -128°; C2 on C9 axial; C17 on C9 equatorial; C15 on C14 equatorial | 0.000
- 2: O1-C2-N3-C4 2°; C2-N3-C4-C5 -1°; O1-C2-C9-C10 45°; C2 on C9 axial; C17 on C9 equatorial; C15 on C14 equatorial | 0.066
- 3: O1-C2-N3-C4 -1°; C2-N3-C4-C5 1°; O1-C2-C9-C10 -58°; C2 on C9 axial; C17 on C9 equatorial; C15 on C14 equatorial | 0.080
- 4: O1-C2-N3-C4 -1°; C2-N3-C4-C5 0°; O1-C2-C9-C10 116°; C2 on C9 axial; C17 on C9 equatorial; C15 on C14 equatorial | 0.159